**Tautomers, computed (gas phase, 298.15 K, from a machine-learned potential, ±0.016 eV)**

| tautomer A | tautomer B | ΔH (A to B) (eV) | ΔG (A to B) (eV) | B at equilibrium (%) |
| --- | --- | --- | --- | --- |
| O=C1NCC1C1CO1 | OC1=C(C2CO2)CN1 | 1.285 | 1.279 | <1 |
| O=C1NCC1C1CO1 | OC1=NCC1C1CO1 | 0.719 | 0.722 | <1 |